Computed deprotonation enthalpies (isolated molecules, 298.15 K, ±0.02 eV)

NCCCCBr:

ion formed,atom,deprotonation enthalpy (eV)
[NH-]CCCCBr,N,16.817

CC(=O)Nc1cccc(C(=O)CC(C)(C)C)c1:

ion formed,atom,deprotonation enthalpy (eV)
CC(=O)[N-]c1cccc(C(=O)CC(C)(C)C)c1,N,14.789
CC(=O)Nc1cccc(C(=O)[CH-]C(C)(C)C)c1,C,15.341
[CH2-]C(=O)Nc1cccc(C(=O)CC(C)(C)C)c1,C,15.669